## Proton affinities of CC(F)(COC(F)(F)F)c1ccncc1C(F)F, calculated (gas phase, 298.15 K, ±0.7 kcal/mol)

| ion formed | atom | proton affinity (kcal/mol) |
| --- | --- | --- |
| CC(F)(COC(F)(F)F)c1cc[nH+]cc1C(F)F | N | 218.5 |
| CC(F)(C[OH+]C(F)(F)F)c1ccncc1C(F)F | O | 175.8 |